Distorted molecules, computed positions (bohr) and forces (hartree/bohr, ±0.00018). Atoms in the order of the SMILES, hydrogens last

CCCOCOCC(=O)O:

Energy above the relaxed shape: 0.0208 hartree

Positions:
C1 -0.320 -3.319 -5.304
C2 -1.280 -0.578 -4.677
C3 -2.194 -0.431 -1.976
O4 -0.171 -1.143 -0.351
C5 -0.837 -1.124 2.194
O6 -1.290 1.333 3.117
C7 0.874 2.849 3.151
C8 2.608 2.250 5.347
O9 2.366 0.548 6.824
O10 4.531 3.920 5.425
H11 -2.088 -4.540 -5.267
H12 0.138 -3.285 -7.402
H13 1.021 -3.922 -4.251
H14 -2.799 0.103 -5.896
H15 0.304 0.724 -4.906
H16 -3.786 -1.724 -1.673
H17 -2.823 1.480 -1.511
H18 0.717 -2.010 3.210
H19 -2.602 -2.140 2.516
H20 0.270 4.807 3.333
H21 1.963 2.683 1.405
H22 5.578 3.436 6.839

Forces:
C1 -0.1374 0.0550 -0.1129
C2 0.0180 -0.0152 0.0098
C3 -0.0008 0.0031 0.0004
O4 -0.0001 0.0000 -0.0006
C5 0.0003 0.0002 0.0000
O6 -0.0004 -0.0002 0.0002
C7 0.0002 0.0002 0.0004
C8 -0.0006 0.0002 -0.0007
O9 0.0002 -0.0001 0.0003
O10 0.0003 -0.0002 0.0004
H11 0.0254 0.0068 0.0068
H12 0.0047 -0.0046 0.0269
H13 0.0896 -0.0394 0.0708
H14 0.0018 -0.0075 -0.0027
H15 -0.0010 0.0020 0.0007
H16 0.0001 -0.0001 0.0000
H17 -0.0004 -0.0002 0.0005
H18 -0.0001 0.0000 0.0000
H19 -0.0001 0.0000 0.0000
H20 0.0000 -0.0001 -0.0001
H21 0.0001 0.0000 -0.0002
H22 0.0000 0.0002 -0.0001

C=CO[C@@H](/C=C\CC#N)OC(F)(F)F:

Energy above the relaxed shape: 0.0233 hartree

Positions:
C1 -6.578 2.202 -2.370
C2 -4.236 1.950 -1.953
O3 -3.235 -0.270 -1.184
C4 -0.601 -0.331 -0.800
C5 0.052 -2.801 0.578
C6 1.624 -3.069 2.393
C7 3.128 -0.993 3.615
C8 2.932 -1.156 6.479
N9 2.805 -1.300 8.590
O10 0.602 -0.283 -3.291
C11 2.500 1.169 -3.492
F12 3.454 0.933 -5.798
F13 4.425 0.633 -1.844
F14 2.005 3.651 -3.107
H15 -7.856 0.573 -2.162
H16 -7.302 4.007 -3.096
H17 -2.857 3.467 -2.058
H18 0.000 1.269 0.278
H19 -0.855 -4.466 -0.365
H20 2.026 -4.905 3.189
H21 5.190 -1.193 3.291
H22 2.640 0.870 3.054

Forces:
C1 -0.0887 0.0070 -0.0221
C2 0.0797 0.0133 0.0135
O3 0.0273 -0.0277 0.0103
C4 -0.0193 -0.0251 0.0057
C5 -0.0567 0.0020 -0.0835
C6 0.0468 0.0012 0.0506
C7 0.0187 -0.0157 0.0393
C8 0.0023 0.0092 -0.1119
N9 -0.0050 -0.0062 0.0854
O10 -0.0499 -0.0319 0.0219
C11 0.0629 0.0350 -0.0106
F12 -0.0007 0.0028 0.0008
F13 -0.0114 0.0007 -0.0035
F14 -0.0028 -0.0065 0.0002
H15 0.0062 0.0126 -0.0026
H16 0.0026 -0.0121 0.0081
H17 -0.0032 0.0013 -0.0042
H18 0.0045 0.0142 0.0015
H19 0.0078 0.0166 0.0142
H20 -0.0028 -0.0035 -0.0025
H21 -0.0121 -0.0020 -0.0056
H22 -0.0062 0.0147 -0.0048

C=C[C@@H](N/C=C\c1ccc(N)cc1)NC(C)=O:

Energy above the relaxed shape: 0.0284 hartree

Positions:
C1 -2.148 -4.638 -3.494
C2 -3.273 -2.574 -4.195
C3 -2.571 0.087 -3.510
N4 -0.692 0.009 -1.446
C5 -0.105 2.461 -0.445
C6 0.806 2.839 1.920
C7 1.526 0.858 3.732
C8 1.338 1.591 6.348
C9 1.960 -0.233 8.192
C10 2.795 -2.662 7.561
N11 3.449 -4.356 9.427
C12 2.950 -3.290 5.057
C13 2.304 -1.547 3.175
N14 -1.424 1.381 -5.763
C15 -2.147 3.714 -6.450
C16 -0.766 4.671 -8.769
O17 -3.807 5.007 -5.381
H18 -0.608 -4.622 -2.190
H19 -2.981 -6.536 -4.063
H20 -4.878 -2.610 -5.528
H21 -4.242 1.186 -3.017
H22 -1.053 -1.267 -0.192
H23 -0.534 4.061 -1.618
H24 1.110 4.797 2.478
H25 0.775 3.434 6.933
H26 1.836 0.299 10.236
H27 2.609 -4.135 11.124
H28 3.327 -6.207 8.939
H29 3.599 -5.094 4.461
H30 2.606 -2.010 1.131
H31 -0.085 0.499 -6.510
H32 -1.769 3.953 -10.533
H33 -0.761 6.644 -8.812
H34 1.158 3.937 -8.916

Forces:
C1 -0.0088 -0.0588 0.0038
C2 -0.0332 0.0397 -0.0311
C3 0.0276 -0.0010 -0.0010
N4 0.0061 0.0651 -0.0456
C5 -0.0015 -0.0259 0.0206
C6 0.0046 -0.0038 -0.0198
C7 -0.0181 0.0432 0.0317
C8 0.0179 -0.0525 -0.0044
C9 -0.0060 0.0297 0.0120
C10 -0.0128 0.0106 0.0060
N11 0.0045 -0.0225 0.0147
C12 -0.0028 0.0105 -0.0229
C13 0.0122 -0.0145 -0.0254
N14 -0.0793 0.0122 0.0726
C15 -0.0165 0.0329 -0.0033
C16 -0.0105 -0.0392 -0.0237
O17 0.0279 -0.0272 -0.0138
H18 0.0088 -0.0029 0.0036
H19 0.0170 0.0279 0.0068
H20 0.0085 -0.0043 0.0086
H21 0.0004 0.0010 -0.0019
H22 -0.0102 -0.0268 0.0320
H23 -0.0021 0.0004 -0.0059
H24 -0.0010 -0.0057 0.0001
H25 -0.0040 0.0097 -0.0009
H26 0.0012 -0.0059 -0.0205
H27 0.0004 0.0060 -0.0027
H28 0.0021 0.0079 -0.0024
H29 0.0049 -0.0142 -0.0006
H30 -0.0037 -0.0001 0.0234
H31 0.0592 -0.0322 -0.0370
H32 0.0091 0.0098 0.0229
H33 -0.0006 0.0291 0.0004
H34 -0.0015 0.0017 0.0036

C/C(=C\C(F)(F)F)[Si](C)(C)C:

Energy above the relaxed shape: 0.0547 hartree

Positions:
C1 -1.128 0.086 -3.697
C2 -0.915 -0.669 -0.960
C3 -2.259 -2.548 0.071
C4 -4.132 -4.150 -1.324
F5 -5.544 -6.317 0.710
F6 -6.002 -2.792 -2.367
F7 -3.078 -5.485 -3.204
Si8 1.375 1.155 1.059
C9 0.475 4.565 0.943
C10 4.609 0.736 -0.290
C11 1.274 -0.026 4.377
H12 -2.324 -1.160 -4.805
H13 -1.886 1.999 -3.835
H14 0.742 0.125 -4.565
H15 -2.079 -3.046 2.045
H16 -1.423 4.861 1.689
H17 0.517 5.288 -0.988
H18 1.781 5.703 2.063
H19 5.147 -1.253 -0.327
H20 4.726 1.462 -2.213
H21 6.003 1.747 0.844
H22 2.596 1.043 5.542
H23 -0.602 0.190 5.205
H24 1.804 -2.014 4.496

Forces:
C1 0.0010 0.0004 0.0001
C2 -0.0034 -0.0018 -0.0060
C3 -0.0071 -0.0135 0.0178
C4 -0.0243 -0.0274 0.0047
F5 0.0419 0.0642 -0.0602
F6 0.0084 -0.0222 0.0182
F7 -0.0160 0.0002 0.0252
Si8 0.0017 0.0011 0.0026
C9 -0.0008 -0.0001 -0.0008
C10 -0.0007 -0.0008 -0.0002
C11 -0.0009 -0.0004 -0.0006
H12 -0.0001 0.0001 -0.0004
H13 -0.0002 0.0001 0.0000
H14 -0.0004 -0.0001 0.0000
H15 0.0001 0.0001 -0.0005
H16 0.0002 0.0000 -0.0001
H17 0.0000 0.0000 0.0004
H18 0.0000 -0.0004 -0.0001
H19 0.0001 0.0000 0.0000
H20 0.0002 0.0002 -0.0004
H21 -0.0001 0.0002 0.0002
H22 0.0002 0.0002 -0.0001
H23 0.0002 -0.0001 0.0000
H24 0.0000 0.0000 0.0001

N#Cc1ccc(/C=C/[C@@H](Cl)C=O)cc1:

Energy above the relaxed shape: 0.1944 hartree

Positions:
N1 9.518 0.129 5.603
C2 7.849 0.256 4.177
C3 5.350 0.265 2.683
C4 5.910 0.111 0.038
C5 3.568 0.206 -1.425
C6 1.476 0.137 -0.538
C7 -1.147 -0.134 -1.872
C8 -3.459 -0.560 -1.242
C9 -5.435 -0.555 -2.758
Cl10 -6.588 -4.051 -3.048
C11 -7.919 0.911 -1.976
O12 -7.602 2.211 -0.056
C13 1.260 0.058 2.392
C14 3.246 0.267 3.892
H15 7.484 0.194 -0.874
H16 3.817 -0.017 -3.743
H17 -0.787 0.254 -3.614
H18 -3.989 -1.105 0.950
H19 -5.022 -0.006 -4.806
H20 -9.665 0.771 -3.014
H21 -0.679 0.392 3.394
H22 3.091 0.360 5.909

Forces:
N1 -0.0041 0.0022 -0.0109
C2 -0.0352 -0.0015 0.0020
C3 0.2299 -0.0070 -0.0675
C4 -0.1768 0.0141 0.0720
C5 0.2459 -0.0161 -0.1672
C6 -0.2786 -0.0289 0.1842
C7 0.0873 0.0073 0.0727
C8 0.0387 -0.0252 0.1812
C9 -0.1345 -0.0127 -0.1318
Cl10 0.0040 0.0237 -0.0008
C11 0.0677 0.0128 0.0611
O12 -0.0268 -0.0167 -0.0376
C13 -0.0955 0.0275 -0.0475
C14 -0.0732 -0.0043 0.0519
H15 0.1028 0.0020 -0.0407
H16 -0.0058 0.0110 0.0609
H17 0.0132 0.0227 -0.1183
H18 0.0164 0.0166 -0.0558
H19 -0.0034 -0.0103 0.0253
H20 -0.0065 -0.0031 -0.0076
H21 0.0327 -0.0153 -0.0299
H22 0.0016 0.0011 0.0044

C=C[C@@H](CO)OC(=O)CC(C)C:

Energy above the relaxed shape: 0.0815 hartree

Positions:
C1 2.566 7.637 0.861
C2 1.872 5.570 -0.353
C3 -0.230 3.826 0.491
C4 -2.577 3.898 -1.206
O5 -4.422 2.377 -0.589
O6 0.718 1.187 0.243
C7 -0.059 -0.440 1.976
O8 -1.726 0.003 3.661
C9 1.061 -2.753 1.823
C10 0.697 -4.129 -0.827
C11 -1.971 -4.393 -1.410
C12 2.100 -6.564 -0.998
H13 3.915 8.942 -0.016
H14 1.768 8.179 2.644
H15 2.714 5.101 -2.253
H16 -0.779 4.215 2.516
H17 -2.111 3.674 -3.149
H18 -3.338 6.068 -0.787
H19 -4.439 1.624 1.351
H20 2.971 -2.671 2.073
H21 0.358 -4.220 3.277
H22 1.665 -2.801 -2.024
H23 -2.290 -5.063 -3.213
H24 -2.908 -5.546 0.041
H25 -3.101 -2.504 -1.450
H26 1.934 -7.481 -2.893
H27 3.980 -6.377 -0.594
H28 1.234 -7.969 0.328

Forces:
C1 0.0098 0.0147 -0.0071
C2 -0.0072 -0.0244 -0.0292
C3 0.0017 -0.0089 0.0048
C4 0.0239 0.1122 0.0389
O5 -0.0621 -0.0940 0.0840
O6 0.0012 0.0192 0.0121
C7 -0.0907 0.0782 0.0612
O8 0.0391 0.0032 -0.0501
C9 -0.0080 -0.1480 -0.0076
C10 0.0318 0.0361 0.0189
C11 -0.0555 0.0473 0.0279
C12 -0.0525 -0.0408 -0.0055
H13 -0.0044 -0.0072 0.0069
H14 -0.0027 0.0003 0.0055
H15 -0.0092 0.0056 0.0230
H16 0.0064 -0.0086 -0.0218
H17 0.0065 0.0007 -0.0171
H18 0.0227 -0.0403 -0.0209
H19 0.0133 0.0364 -0.0754
H20 0.0558 0.0075 0.0075
H21 0.0051 0.0324 -0.0166
H22 -0.0022 0.0056 -0.0177
H23 -0.0058 -0.0251 -0.0373
H24 0.0006 -0.0017 -0.0075
H25 0.0232 -0.0268 0.0062
H26 -0.0004 0.0121 0.0117
H27 0.0502 0.0046 0.0123
H28 0.0093 0.0095 -0.0071